## Dog cut from diamond, C32H42, heated, 1.5 ps at each temperature, calculated

| temperature (K) | bonds left from before heating | pieces | outcome |
| --- | --- | --- | --- |
| 300 | 100% | 1 | holds its shape |
| 700 | 100% | 1 | holds its shape |
| 1100 | 100% | 1 | holds its shape |
| 1600 | 100% | 1 | holds its shape |
| 2200 | 100% | 1 | holds its shape |


## Giraffe cut from potassium bromide, K32Br32, heated, 1.5 ps at each temperature

| temperature (K) | bonds left from before heating | pieces | outcome |
| --- | --- | --- | --- |
| 300 | 100% | 1 | bends but holds |
| 700 | 97% | 1 | bends but holds |
| 1100 | 86% | 1 | bends but holds |
| 1600 | 68% | 1 | loses its order |
| 2200 | 51% | 1 | loses its order |


## Mushroom cut from potassium bromide, K13Br13, heated, 1.5 ps at each temperature

temperature (K)	bonds left from before heating	pieces	outcome
300	98%	1	bends but holds
700	92%	1	bends but holds
1100	76%	1	rearranges
1600	52%	1	loses its order
2200	36%	1	loses its order


## Spider cut from silicon carbide, C11H26Si10, heated, 1.5 ps at each temperature

temperature (K)  bonds left from before heating  pieces  outcome
300              100%                            1       holds its shape
700              100%                            1       holds its shape
1100             100%                            1       holds its shape
1600             100%                            1       holds its shape
2200             100%                            1       holds its shape